Conformers of C/N=C(/CCN)C1CCC1 (calculated, gas phase, atoms numbered as in the SMILES, hydrogens last, from a machine-learned potential, ±0.1 kcal/mol)

conformer: shape, ΔE (kcal/mol)
1: N2-C3-C4-C5 -2°; C3-C4-C5-N6 69°; C4-C5-N6-H18 171°; N2-C3-C7-C8 176°, 0.00
2: N2-C3-C4-C5 -6°; C3-C4-C5-N6 68°; C4-C5-N6-H18 59°; N2-C3-C7-C8 -171°, 0.63
3: N2-C3-C4-C5 0°; C3-C4-C5-N6 -67°; C4-C5-N6-H18 60°; N2-C3-C7-C8 -85°, 0.73
4: N2-C3-C4-C5 -88°; C3-C4-C5-N6 67°; C4-C5-N6-H18 69°; N2-C3-C7-C8 172°, 1.50
5: N2-C3-C4-C5 -1°; C3-C4-C5-N6 178°; C4-C5-N6-H18 69°; N2-C3-C7-C8 171°, 1.75